Calculated molecules in contact (gas phase, best geometry found, against the relaxed molecules far apart, machine-learned potential, ±0.004 eV)

{"pair": "C=C/C=C/Br with c1ccsc1", "interaction_energy_ev": -0.168}
{"pair": "C=C(C)F with c1ccncc1", "interaction_energy_ev": -0.142}
{"pair": "O=c1cc[nH]c(=O)[nH]1 with [SiH4]", "interaction_energy_ev": -0.116}
{"pair": "c1ccoc1 with ClC(Cl)Cl", "interaction_energy_ev": -0.193}
{"pair": "[C-]#[N+]CC(C)C with O", "interaction_energy_ev": -0.218}
{"pair": "[SiH3][C@@H]1CSCS1 with CNC", "interaction_energy_ev": -0.240}